Conformers, calculated (gas phase, atoms numbered as in the SMILES, hydrogens last, machine-learned potential, ±0.4 kJ/mol)

C=C/C=C(\C(=O)OC)C(C)C:

conformer  shape                                                                      relative energy (kJ/mol)
1          C1-C2-C3-C4 -180°; C3-C4-C5-O6 29°; C4-C5-O7-C8 -180°; C3-C4-C9-C10 -114°  0.00
2          C1-C2-C3-C4 179°; C3-C4-C5-O6 -150°; C4-C5-O7-C8 -180°; C3-C4-C9-C10 9°    1.93
3          C1-C2-C3-C4 -43°; C3-C4-C5-O6 120°; C4-C5-O7-C8 178°; C3-C4-C9-C10 121°    17.38
4          C1-C2-C3-C4 -40°; C3-C4-C5-O6 114°; C4-C5-O7-C8 178°; C3-C4-C9-C10 129°    17.84

O=C(O)c1ccc2ccoc2c1:

conformer  shape                                relative energy (kJ/mol)
1          O1-C2-O3-H13 0°; O1-C2-C4-C5 -1°     0.00
2          O1-C2-O3-H13 0°; O1-C2-C4-C5 180°    0.35
3          O1-C2-O3-H13 172°; O1-C2-C4-C5 160°  25.51
4          O1-C2-O3-H13 -171°; O1-C2-C4-C5 21°  26.30

18
O=C(O)c1ccc2ccoc2c1 conformer 1, 0.00 kJ/mol
O -0.921 -3.424 -1.067
C -0.177 -2.500 -1.281
O 0.765 -2.546 -2.248
C -0.182 -1.218 -0.539
C -1.144 -1.057 0.474
C -1.214 0.106 1.216
C -0.298 1.127 0.938
C -0.035 2.442 1.459
C 1.008 2.918 0.744
O 1.448 2.030 -0.197
C 0.646 0.935 -0.075
C 0.738 -0.216 -0.836
H 0.678 -3.417 -2.654
H -1.828 -1.873 0.654
H -1.957 0.222 1.992
H -0.549 2.956 2.251
H 1.544 3.849 0.781
H 1.477 -0.334 -1.612

18
O=C(O)c1ccc2ccoc2c1 conformer 2, 0.35 kJ/mol
O 0.940 1.280 3.190
C 1.253 1.448 2.038
O 2.205 2.334 1.676
C 0.658 0.731 0.887
C 1.073 0.986 -0.432
C 0.505 0.315 -1.501
C -0.495 -0.626 -1.239
C -1.316 -1.501 -2.034
C -2.101 -2.164 -1.156
O -1.865 -1.800 0.139
C -0.882 -0.857 0.085
C -0.334 -0.203 1.170
H 2.515 2.733 2.498
H 1.845 1.720 -0.602
H 0.828 0.517 -2.512
H -1.320 -1.616 -3.103
H -2.863 -2.910 -1.290
H -0.645 -0.388 2.186

18
O=C(O)c1ccc2ccoc2c1 conformer 3, 25.51 kJ/mol
O 0.389 -2.792 -2.299
C 0.946 -1.750 -2.098
O 1.980 -1.374 -2.884
C 0.555 -0.808 -1.006
C 1.426 0.175 -0.504
C 1.044 1.029 0.518
C -0.243 0.897 1.043
C -1.009 1.555 2.068
C -2.207 0.931 2.086
O -2.290 -0.075 1.165
C -1.086 -0.095 0.528
C -0.725 -0.964 -0.481
H 2.234 -0.471 -2.677
H 2.437 0.253 -0.883
H 1.731 1.769 0.901
H -0.710 2.374 2.698
H -3.089 1.078 2.682
H -1.382 -1.733 -0.859

18
O=C(O)c1ccc2ccoc2c1 conformer 4, 26.30 kJ/mol
O -3.450 0.047 1.521
C -2.815 -0.428 0.621
O -3.418 -1.245 -0.274
C -1.358 -0.171 0.419
C -0.627 0.268 1.538
C 0.724 0.545 1.453
C 1.358 0.394 0.215
C 2.691 0.588 -0.290
C 2.635 0.277 -1.604
O 1.382 -0.104 -1.999
C 0.606 -0.032 -0.882
C -0.745 -0.325 -0.822
H -2.758 -1.651 -0.841
H -1.160 0.386 2.470
H 1.274 0.875 2.323
H 3.563 0.915 0.248
H 3.379 0.273 -2.379
H -1.281 -0.611 -1.716

CN(C)[C@@H](O)CC(F)(F)F:

conformer  shape                                                                     relative energy (kJ/mol)
1          C1-N2-C4-O5 -60°; N2-C4-O5-H18 -178°; N2-C4-C6-C7 160°; C4-C6-C7-F8 -61°  0.00
2          C1-N2-C4-O5 163°; N2-C4-O5-H18 -50°; N2-C4-C6-C7 162°; C4-C6-C7-F8 66°    2.01
3          C1-N2-C4-O5 -57°; N2-C4-O5-H18 -70°; N2-C4-C6-C7 57°; C4-C6-C7-F8 -75°    2.47
4          C1-N2-C4-O5 67°; N2-C4-O5-H18 -77°; N2-C4-C6-C7 153°; C4-C6-C7-F8 -60°    2.52
5          C1-N2-C4-O5 -74°; N2-C4-O5-H18 -40°; N2-C4-C6-C7 68°; C4-C6-C7-F8 168°    3.51

CS(=O)(=O)[C@@H]1C[C@@H](CO)CCC1=O:

conformer  shape                                                    relative energy (kJ/mol)
1          C1-S2-C5-C6 -165°; C6-C7-C8-O9 62°; C7-C8-O9-H23 -179°   0.00
2          C1-S2-C5-C6 -164°; C6-C7-C8-O9 -58°; C7-C8-O9-H23 -62°   1.03
3          C1-S2-C5-C6 -164°; C6-C7-C8-O9 -179°; C7-C8-O9-H23 175°  2.05
4          C1-S2-C5-C6 -165°; C6-C7-C8-O9 -67°; C7-C8-O9-H23 67°    5.61
5          C1-S2-C5-C6 -61°; C6-C7-C8-O9 -59°; C7-C8-O9-H23 -177°   14.02

CC#C[C@H]1CC[C@@H](C#N)CC1:

conformer  shape                                relative energy (kJ/mol)
1          C3 on C4 equatorial; C8 on C7 axial  0.00
2          differs in other angles              25.32
3          differs in other angles              26.27
4          differs in other angles              29.27

CC#C[C@H]1CC[C@H](C#N)CC1:

conformer  shape                                     relative energy (kJ/mol)
1          C3 on C4 equatorial; C8 on C7 equatorial  0.00
2          differs in other angles                   24.87
3          differs in other angles                   26.69